**Calculated conformers (gas phase, atoms numbered as in the SMILES, hydrogens last, ±0.4 kJ/mol)**

**O=CC1CCN(O)CC1**

| conformer | shape | ΔE (kJ/mol) |
| --- | --- | --- |
| 1 | O1-C2-C3-C4 126°; C5-N6-O7-H16 -122°; C2 on C3 equatorial; O7 on N6 equatorial | 0.0 |
| 2 | O1-C2-C3-C4 -118°; C5-N6-O7-H16 -121°; C2 on C3 equatorial; O7 on N6 equatorial | 1.5 |
| 3 | O1-C2-C3-C4 133°; C5-N6-O7-H16 123°; C2 on C3 axial; O7 on N6 equatorial | 1.7 |
| 4 | O1-C2-C3-C4 -5°; C5-N6-O7-H16 -121°; C2 on C3 axial; O7 on N6 axial | 5.0 |
| 5 | O1-C2-C3-C4 -119°; C5-N6-O7-H16 -121°; C2 on C3 axial; O7 on N6 axial | 16.7 |

**COC(=O)c1cc(/N=C/N(c2ncns2)[C@@H](C)C(N)=O)co1**

| conformer | shape | ΔE (kJ/mol) |
| --- | --- | --- |
| 1 | C1-O2-C3-O4 0°; O2-C3-C5-C6 -179°; C6-C7-N8-C9 139°; N8-C9-N10-C11 -8°; C9-N10-C11-N12 -171°; hydrogen bond N19-H···N12 2.28 Å | 0.0 |
| 2 | C1-O2-C3-O4 1°; O2-C3-C5-C6 0°; C6-C7-N8-C9 -137°; N8-C9-N10-C11 0°; C9-N10-C11-N12 180° | 13.2 |
| 3 | C1-O2-C3-O4 0°; O2-C3-C5-C6 179°; C6-C7-N8-C9 138°; N8-C9-N10-C11 -4°; C9-N10-C11-N12 -179° | 13.5 |
| 4 | C1-O2-C3-O4 0°; O2-C3-C5-C6 179°; C6-C7-N8-C9 4°; N8-C9-N10-C11 -166°; C9-N10-C11-N12 -21°; hydrogen bond N19-H···N8 2.29 Å | 15.7 |
| 5 | C1-O2-C3-O4 0°; O2-C3-C5-C6 -180°; C6-C7-N8-C9 143°; N8-C9-N10-C11 -168°; C9-N10-C11-N12 -23°; hydrogen bond N19-H···N8 2.29 Å | 20.2 |

**COC(=O)c1cc(/N=C\N(c2ncns2)[C@@H](C)C(N)=O)co1**

| conformer | shape | ΔE (kJ/mol) |
| --- | --- | --- |
| 1 | C1-O2-C3-O4 0°; O2-C3-C5-C6 -1°; C6-C7-N8-C9 -27°; N8-C9-N10-C11 -60°; C9-N10-C11-N12 -167°; hydrogen bond N19-H···N12 2.28 Å | 0.0 |
| 2 | C1-O2-C3-O4 0°; O2-C3-C5-C6 179°; C6-C7-N8-C9 152°; N8-C9-N10-C11 -58°; C9-N10-C11-N12 -160°; hydrogen bond N19-H···N12 2.22 Å | 5.0 |
| 3 | C1-O2-C3-O4 -1°; O2-C3-C5-C6 1°; C6-C7-N8-C9 127°; N8-C9-N10-C11 161°; C9-N10-C11-N12 160° | 8.5 |
| 4 | C1-O2-C3-O4 0°; O2-C3-C5-C6 180°; C6-C7-N8-C9 -118°; N8-C9-N10-C11 -153°; C9-N10-C11-N12 20° | 13.7 |

**NCCCCOO**

| conformer | shape | ΔE (kJ/mol) |
| --- | --- | --- |
| 1 | H8-N1-C2-C3 69°; N1-C2-C3-C4 63°; C2-C3-C4-C5 -176°; C3-C4-C5-O6 -64°; C4-C5-O6-O7 -177° | 0.0 |
| 2 | H8-N1-C2-C3 163°; N1-C2-C3-C4 58°; C2-C3-C4-C5 59°; C3-C4-C5-O6 -81°; C4-C5-O6-O7 173° | 0.3 |
| 3 | H8-N1-C2-C3 63°; N1-C2-C3-C4 178°; C2-C3-C4-C5 -178°; C3-C4-C5-O6 -65°; C4-C5-O6-O7 -178° | 1.0 |
| 4 | H8-N1-C2-C3 -59°; N1-C2-C3-C4 180°; C2-C3-C4-C5 177°; C3-C4-C5-O6 64°; C4-C5-O6-O7 178° | 1.2 |
| 5 | H8-N1-C2-C3 64°; N1-C2-C3-C4 178°; C2-C3-C4-C5 179°; C3-C4-C5-O6 -60°; C4-C5-O6-O7 -71° | 1.7 |

**CC#C[C@@H]1[C@@H]2[C@@H](CN)[C@H]12**

| conformer | shape | ΔE (kJ/mol) |
| --- | --- | --- |
| 1 | C5-C6-C7-N8 155°; C6-C7-N8-H18 62° | 0.0 |
| 2 | C5-C6-C7-N8 -88°; C6-C7-N8-H18 -179° | 1.2 |
| 3 | C5-C6-C7-N8 35°; C6-C7-N8-H18 -75° | 3.5 |
| 4 | C5-C6-C7-N8 146°; C6-C7-N8-H18 174° | 3.7 |